**Geometry (calculated, isolated molecules, Å, at the energy minimum)**

35
C14H18OSSi
H -2.0578 0.4182 -1.9020
C -1.2740 -1.6229 0.6524
C -2.0832 -1.1730 -0.3661
C -0.3406 -4.4029 1.4533
H 3.2301 5.6787 -1.0023
H -2.0669 -1.6746 3.8192
H -0.4865 -5.2571 2.1167
H -0.3504 -2.0645 3.7310
H -4.0427 -2.8722 1.7364
H 1.1979 3.1277 -3.9875
H -0.1948 1.2689 -3.1427
H -3.0454 -1.6144 -0.5839
C -0.3186 0.3213 -0.6253
C 2.2144 3.1228 -0.7632
O 2.8496 4.5005 -2.6676
Si -1.5706 -3.0470 1.8162
S 0.1621 -0.6728 0.6974
H -3.4509 -3.9838 0.4979
C 0.5291 1.4077 -1.1219
H 0.6817 -4.0456 1.5859
H 2.8847 3.6247 -0.0832
H -1.4998 -3.2838 4.2789
H 1.4761 1.8141 0.7577
C 1.4148 2.0852 -0.2881
H -0.4395 -4.7506 0.4244
H -3.5297 -4.5001 2.1802
C 2.1257 3.5008 -2.0992
H 4.5153 4.5216 -1.4306
C 1.2442 2.8297 -2.9499
C 0.4642 1.7968 -2.4675
C -1.3544 -2.4628 3.5750
H 4.2221 5.9462 -2.4519
C -3.3110 -3.6533 1.5278
C 3.7526 5.1933 -1.8282
C -1.5477 -0.0771 -1.0891

Structure: COc1ccc(-c2ccc([Si](C)(C)C)s2)cc1

24
C9H9BrN4O
C -0.8717 -1.3089 0.0979
H -1.0222 -3.9413 -0.9194
C 0.0556 0.6168 1.2105
C 1.0229 -0.3829 -0.7158
C 1.0745 0.6291 0.2906
H 0.3404 4.1675 -0.5956
H -1.9952 -2.9190 -1.9531
N -2.8751 -1.2920 1.9507
H 1.6333 2.5410 -1.5788
N -1.9656 -0.3876 2.0336
N -2.8596 -2.2528 0.9785
C -1.9393 -3.3556 -0.9571
C -0.9461 -0.3700 1.1204
C 2.1405 1.6831 0.3341
C 1.8000 2.8713 -0.5506
C -1.9039 -2.2806 0.0751
H 0.0028 1.3550 1.9983
Br 2.3818 -0.4206 -2.0413
H -2.7986 -3.9942 -0.7810
O 0.6313 3.4678 -0.0097
H 2.6361 3.5746 -0.5437
N 0.1208 -1.3130 -0.8283
H 3.0992 1.2703 0.0261
H 2.2381 2.0419 1.3586

Structure: Cc1nnnc2cc(CCO)c(Br)nc12